Conformers, computed (gas phase, atoms numbered as in the SMILES, hydrogens last, machine-learned potential, ±0.4 kJ/mol)

CC/C=C/Cc1ccc([N+](=O)[O-])cc1:

| conformer | shape | energy above the lowest (kJ/mol) |
| --- | --- | --- |
| 1 | C1-C2-C3-C4 118°; C3-C4-C5-C6 117°; C4-C5-C6-C7 126°; C8-C9-N10-O11 1° | 0.0 |
| 2 | C1-C2-C3-C4 119°; C3-C4-C5-C6 120°; C4-C5-C6-C7 -53°; C8-C9-N10-O11 178° | 0.0 |
| 3 | C1-C2-C3-C4 122°; C3-C4-C5-C6 -116°; C4-C5-C6-C7 -123°; C8-C9-N10-O11 0° | 0.4 |
| 4 | C1-C2-C3-C4 119°; C3-C4-C5-C6 0°; C4-C5-C6-C7 89°; C8-C9-N10-O11 0° | 0.5 |
| 5 | C1-C2-C3-C4 118°; C3-C4-C5-C6 118°; C4-C5-C6-C7 99°; C8-C9-N10-O11 179° | 0.7 |

CC/C=C\Cc1ccc([N+](=O)[O-])cc1:

| conformer | shape | energy above the lowest (kJ/mol) |
| --- | --- | --- |
| 1 | C1-C2-C3-C4 121°; C3-C4-C5-C6 -115°; C4-C5-C6-C7 49°; C8-C9-N10-O11 1° | 0.0 |
| 2 | C1-C2-C3-C4 117°; C3-C4-C5-C6 107°; C4-C5-C6-C7 131°; C8-C9-N10-O11 0° | 0.2 |
| 3 | C1-C2-C3-C4 119°; C3-C4-C5-C6 -115°; C4-C5-C6-C7 -114°; C8-C9-N10-O11 3° | 0.2 |
| 4 | C1-C2-C3-C4 113°; C3-C4-C5-C6 116°; C4-C5-C6-C7 -60°; C8-C9-N10-O11 178° | 0.4 |